Bond dissociation enthalpies (calculated, gas phase, 298.15 K, from a machine-learned potential, ±2 kJ/mol)

[C-]#[N+]Cc1ccc([N+](=O)[O-])cc1:

| bond | radicals formed | bond dissociation enthalpy (kJ/mol) |
| --- | --- | --- |
| C-N | [C-]#[N+]Cc1cc[c]cc1 + O=[N+][O-] | 308.6 |
| C-H | [C-]#[N+][CH]c1ccc([N+](=O)[O-])cc1 + [H] | 345.1 |
| C-C | [C-]#[N+][CH2] + O=[N+]([O-])c1cc[c]cc1 | 402.5 |
| C-H | [C-]#[N+]Cc1[c]cc([N+](=O)[O-])cc1 + [H] | 474.9 |
| C-H | [C-]#[N+]Cc1c[c]c([N+](=O)[O-])cc1 + [H] | 484.9 |

Cc1ccc(CCN=O)cc1:

| bond | radicals formed | bond dissociation enthalpy (kJ/mol) |
| --- | --- | --- |
| C-N | [CH2]Cc1ccc(C)cc1 + [N]=O | 170.1 |
| C-C | [CH2]c1ccc(C)cc1 + [CH2]N=O | 201.1 |
| C-H | Cc1ccc(C[CH]N=O)cc1 + [H] | 289.7 |
| C-H | Cc1ccc([CH]CN=O)cc1 + [H] | 367.0 |
| C-H | [CH2]c1ccc(CCN=O)cc1 + [H] | 374.1 |
| C-C | Cc1cc[c]cc1 + [CH2]CN=O | 426.5 |
| C-C | [CH3] + O=NCCc1cc[c]cc1 | 432.9 |
| C-H | Cc1c[c]c(CCN=O)cc1 + [H] | 470.0 |
| C-H | Cc1[c]cc(CCN=O)cc1 + [H] | 470.6 |

CC(C)(C)c1cccc(NC(=O)CS)c1:

| bond | radicals formed | bond dissociation enthalpy (kJ/mol) |
| --- | --- | --- |
| C-S | [CH2]C(=O)Nc1cccc(C(C)(C)C)c1 + [SH] | 298.6 |
| C-C | [CH3] + C[C](C)c1cccc(NC(=O)CS)c1 | 318.3 |
| C-C | CC(C)(C)c1cccc(N[C]=O)c1 + [CH2]S | 341.7 |
| C-N | CC(C)(C)c1cccc([NH])c1 + O=[C]CS | 356.2 |
| C-H | CC(C)(C)c1cccc(NC(=O)[CH]S)c1 + [H] | 360.1 |
| S-H | CC(C)(C)c1cccc(NC(=O)C[S])c1 + [H] | 363.9 |
| N-H | CC(C)(C)c1cccc([N]C(=O)CS)c1 + [H] | 407.4 |
| C-C | C[C](C)C + O=C(CS)Nc1c[c]ccc1 | 413.2 |
| C-H | [CH2]C(C)(C)c1cccc(NC(=O)CS)c1 + [H] | 428.4 |
| C-H | CC(C)(C)c1[c]c(NC(=O)CS)ccc1 + [H] | 467.8 |
| C-H | CC(C)(C)c1[c]ccc(NC(=O)CS)c1 + [H] | 468.9 |
| C-N | CC(C)(C)c1c[c]ccc1 + [NH]C(=O)CS | 469.7 |
| C-H | CC(C)(C)c1c[c]cc(NC(=O)CS)c1 + [H] | 470.9 |
| C-H | CC(C)(C)c1cc[c]c(NC(=O)CS)c1 + [H] | 475.0 |